Conformers of CC(=O)O[C@H]1C=C[C@H](c2ccncc2)C=C1 (calculated, gas phase, atoms numbered as in the SMILES, hydrogens last, ±0.4 kJ/mol):

conformer: shape | energy above the lowest (kJ/mol)
1: C1-C2-O4-C5 -179°; C2-O4-C5-C6 79°; C7-C8-C9-C10 120° | 0.0
2: C1-C2-O4-C5 180°; C2-O4-C5-C6 -64°; C7-C8-C9-C10 117° | 10.9